## Computed proton affinity by substituent (gas phase, 298.15 K, machine-learned potential, ±2 kJ/mol)

substituent: molecule, product, proton affinity (kJ/mol)
formyl: CC(=O)c1ccc2ccc(C=O)cc2n1, CC(=O)c1ccc2ccc(C=O)cc2[nH+]1, 925.9
fluoro: CC(=O)c1ccc2ccc(F)cc2n1, CC(=O)c1ccc2ccc(F)cc2[nH+]1, 937.5
ethynyl: C#Cc1ccc2ccc(C(C)=O)nc2c1, C#Cc1ccc2ccc(C(C)=O)[nH+]c2c1, 946.0
acetoxy: CC(=O)Oc1ccc2ccc(C(C)=O)nc2c1, CC(=O)Oc1ccc2ccc(C(C)=O)[nH+]c2c1, 957.7
methyl: CC(=O)c1ccc2ccc(C)cc2n1, CC(=O)c1ccc2ccc(C)cc2[nH+]1, 960.2
isopropyl: CC(=O)c1ccc2ccc(C(C)C)cc2n1, CC(=O)c1ccc2ccc(C(C)C)cc2[nH+]1, 963.7
tert-butyl: CC(=O)c1ccc2ccc(C(C)(C)C)cc2n1, CC(=O)c1ccc2ccc(C(C)(C)C)cc2[nH+]1, 965.9
acetamido: CC(=O)Nc1ccc2ccc(C(C)=O)nc2c1, CC(=O)Nc1ccc2ccc(C(C)=O)[nH+]c2c1, 975.1